Calculated deprotonation enthalpies of FCNc1cccc(C(F)(F)F)c1 (isolated molecules, 298.15 K, from a machine-learned potential, ±0.02 eV):

ion formed: atom, deprotonation enthalpy (eV)
FC[N-]c1cccc(C(F)(F)F)c1: N, 15.133